Isomers (calculated, gas phase, 298.15 K)

C10H13NO2S (±1 kJ/mol)

isomer: enthalpy above the lowest of these (kJ/mol)
C[S@](=O)C[C@H](CC=O)c1ccncc1: 3
C[S@](=O)C[C@@H](CC=O)c1ccncc1: 0

C6H9BrN2 (±1.7 kJ/mol)

N#CC1CCN(Br)CC1: 110
CC(C)c1cc(Br)[nH]n1: 55
N#C[C@](N)(Br)CC1CC1: 116
N#CN1CCC(Br)CC1: 49
CC(C)c1c[nH]c(Br)n1: 5
N#C[C@H]1CCC[C@H](Br)N1: 12
CC(C)c1cc(Br)n[nH]1: 53
CN(C)c1ccc(Br)[nH]1: 90
[N-]=[N+]=C[C@H]1CCC[C@@H]1Br: 161
C#CN1CCN(Br)CC1: 318
CC(C)c1nc(Br)c[nH]1: 0

C18H26N2O3S (±1.4 kJ/mol)

C=C[C@]1(NN)CC[C@H](C)[C@@H]1C[C@@H](O)OC(=O)c1ccc(SC)cc1: 7
C=C[C@]1(NN)CC[C@@H](C)[C@H]1C[C@@H](O)OC(=O)c1ccc(SC)cc1: 13
C=C[C@]1(NN)CC[C@H](C)[C@H]1C[C@@H](O)OC(=O)c1ccc(SC)cc1: 0
C=C[C@]1(NN)CC[C@@H](C)[C@H]1C[C@H](O)OC(=O)c1ccc(SC)cc1: 6

C15H18F4N2O2S (±1.4 kJ/mol)

CN(C(F)(F)F)[C@]12CSC[C@@H]1[C@H](O)C[C@H](F)[C@H]2Oc1cccnc1: 43
CN(C(F)(F)F)[C@]12CSC[C@H]1[C@H](O)C[C@@H](F)[C@@H]2Oc1cccnc1: 11
CN(C(F)(F)F)[C@]12CSC[C@H]1[C@@H](O)C[C@@H](F)[C@H]2Oc1cccnc1: 17
CN(C(F)(F)F)[C@]12CSC[C@H]1[C@H](O)C[C@@H](F)[C@H]2Oc1cccnc1: 0

C13H12N2O3 (±1.2 kJ/mol)

C=C(CC#N)CO/C=C\c1ccc([N+](=O)[O-])cc1: 0
C=C(CC#N)CO/C=C/c1ccc([N+](=O)[O-])cc1: 2

C16H16N4O2S (±4 kJ/mol)

CSc1cccc(NC(C)=O)c1C(=O)N/C=C\c1cnccn1: 0
CNc1cccc([C@H](O)c2ncns2)c1OCc1cccnc1: 125
O=S(=O)(Nc1ccn[nH]1)c1ccc2ncc3c(c2c1)CCCC3: 65
C#Cc1cc2c(c(S(=O)(=O)[C@H]3CCc4nn[nH]c4C3)c1)CCN2: 301